# Computed effects of one substituent (gas phase, 298.15 K, ±2 kJ/mol)

## Deprotonation enthalpy

substituent	molecule	product	deprotonation enthalpy (kJ/mol)
tert-butyl	CC(C)(C)CCC(=O)O	CC(C)(C)C[CH-]C(=O)O	1529
4-chlorophenyl	O=C(O)CCc1ccc(Cl)cc1	O=C(O)[CH-]Cc1ccc(Cl)cc1	1507
nitro	O=C(O)CC[N+](=O)[O-]	O=C(O)[CH-]C[N+](=O)[O-]	1470
4-(trifluoromethyl)phenyl	O=C(O)CCc1ccc(C(F)(F)F)cc1	O=C(O)[CH-]Cc1ccc(C(F)(F)F)cc1	1497
chloromethyl	O=C(O)CCCCl	O=C(O)[CH-]CCCl	1508
isopropenyl	C=C(C)CCC(=O)O	C=C(C)C[CH-]C(=O)O	1527
silyl	O=C(O)CC[SiH3]	O=C(O)[CH-]C[SiH3]	1523
ethyl	CCCCC(=O)O	CCC[CH-]C(=O)O	1542

## Proton affinity

substituent	molecule	product	proton affinity (kJ/mol)
cyclopropyl	Oc1ccncc1C1CC1	Oc1cc[nH+]cc1C1CC1	966
bromo	Oc1ccncc1Br	Oc1cc[nH+]cc1Br	927
isopropyl	CC(C)c1cnccc1O	CC(C)c1c[nH+]ccc1O	968
formyl	O=Cc1cnccc1O	O=Cc1c[nH+]ccc1O	918
trifluoromethyl	Oc1ccncc1C(F)(F)F	Oc1cc[nH+]cc1C(F)(F)F	911
acetyl	CC(=O)c1cnccc1O	CC(=O)c1c[nH+]ccc1O	934
carbamoyl	NC(=O)c1cnccc1O	NC(=O)c1c[nH+]ccc1O	936
methoxy	COc1cnccc1O	COc1c[nH+]ccc1O	960

substituent	molecule	product	proton affinity (kJ/mol)
trifluoromethyl	O=C(CO)C(O)C(F)(F)F	O=C(CO)C([OH2+])C(F)(F)F	745
H	O=C(CO)CO	O=C(CO)C[OH2+]	789
cyano	N#CC(O)C(=O)CO	N#CC([OH2+])C(=O)CO	735
4-(trifluoromethyl)phenyl	O=C(CO)C(O)c1ccc(C(F)(F)F)cc1	O=C(CO)C([OH2+])c1ccc(C(F)(F)F)cc1	799
methoxy	COC(O)C(=O)CO	COC([OH2+])C(=O)CO	791
isopropenyl	C=C(C)C(O)C(=O)CO	C=C(C)C([OH2+])C(=O)CO	809
4-methylphenyl	Cc1ccc(C(O)C(=O)CO)cc1	Cc1ccc(C([OH2+])C(=O)CO)cc1	828
benzyl	O=C(CO)C(O)Cc1ccccc1	O=C(CO)C([OH2+])Cc1ccccc1	834